## Bond dissociation enthalpies, computed (isolated molecules, 298.15 K, ±0.5 kcal/mol)

### c1nc2c([nH]1)OCC2

bond: radicals formed; bond dissociation enthalpy (kcal/mol)
C-H: [c]1nc2c([nH]1)OCC2 + [H]; 116.5
C-H: [CH]1Cc2nc[nH]c2O1 + [H]; 95.6
C-H: [CH]1COc2[nH]cnc21 + [H]; 86.9
N-H: C1=NC2=C([N]1)OCC2 + [H]; 78.2

### c1nc2c([nH]1)OCNC2

C-H: [c]1nc2c([nH]1)OCNC2 + [H]; 116.2
N-H: c1nc2c([nH]1)OC[N]C2 + [H]; 100.3
C-H: [CH]1NCc2nc[nH]c2O1 + [H]; 96.6
C-H: [CH]1NCOc2[nH]cnc21 + [H]; 86.5
N-H: C1=NC2=C([N]1)OCNC2 + [H]; 82.5

### c1nc2c([nH]1)SCN2CCCC1COCN1

C-H: [c]1nc2c([nH]1)SCN2CCCC1COCN1 + [H]; 113.3
C-H: [CH](CC1COCN1)CN1CSc2[nH]cnc21 + [H]; 99.0
C-H: [CH](CCN1CSc2[nH]cnc21)C1COCN1 + [H]; 98.9
C-H: [CH]1NC(CCCN2CSc3[nH]cnc32)CO1 + [H]; 94.6
C-H: [CH]1OCNC1CCCN1CSc2[nH]cnc21 + [H]; 94.4
C-H: c1nc2c([nH]1)SCN2CCC[C]1COCN1 + [H]; 92.8
N-H: c1nc2c([nH]1)SCN2CCCC1COC[N]1 + [H]; 92.7
C-H: [CH](CCC1COCN1)N1CSc2[nH]cnc21 + [H]; 91.6
C-C: [CH2]CN1CSc2[nH]cnc21 + [CH2]C1COCN1; 91.2
C-C: [CH2]CCN1CSc2[nH]cnc21 + [CH]1COCN1; 87.1
C-H: [CH]1Sc2[nH]cnc2N1CCCC1COCN1 + [H]; 85.4
C-C: [CH2]N1CSc2[nH]cnc21 + [CH2]CC1COCN1; 83.8
N-H: C1=NC2=C([N]1)SCN2CCCC1COCN1 + [H]; 68.6
C-N: c1nc2c([nH]1)SC[N]2 + [CH2]CCC1COCN1; 59.3